Calculated positions (Å) and forces (eV/Å, ±0.009), distorted molecules. Atoms in the order of the SMILES, hydrogens last

## CSCNC(=O)CCF

Energy above the relaxed shape: 3.319 eV

19
positions, forces
C -0.788 2.235 -0.785 2.912 -0.288 -1.412
S -1.856 1.921 0.438 -6.977 2.260 0.989
C -1.118 1.090 1.719 8.298 -0.307 -9.370
N -0.792 -0.239 1.195 7.495 0.111 1.559
C 0.543 -0.617 0.709 -1.709 7.027 3.592
O 1.420 0.267 0.958 -1.062 -3.104 -1.205
C 0.715 -1.874 0.017 -0.814 -0.123 0.727
C 1.442 -1.659 -1.239 -3.098 -3.047 -2.890
F 0.477 -0.975 -2.120 1.662 -0.843 0.855
H 0.098 2.703 -0.447 1.095 0.559 0.368
H -0.523 1.305 -1.195 0.830 -1.200 -0.950
H -1.144 2.818 -1.599 -1.034 0.567 -0.214
H -1.654 0.930 2.428 -6.414 -0.755 8.595
H -0.209 1.661 1.816 0.597 -0.532 1.257
H -1.424 -0.732 0.757 -4.703 -2.720 -2.455
H 1.417 -2.366 0.641 0.490 -1.162 0.788
H -0.259 -2.429 -0.043 1.167 0.340 -0.297
H 1.536 -2.787 -1.624 0.445 2.763 0.008
H 2.323 -1.080 -1.190 0.821 0.456 0.053

## C=C[C@@H](S)N/C=C\CO

Energy above the relaxed shape: 0.383 eV

20
positions, forces
C 2.558 1.969 1.676 -0.028 0.020 -0.018
C 1.356 1.669 1.189 0.045 0.006 0.016
C 0.817 0.278 1.125 -0.014 -0.040 -0.021
S -0.444 0.149 2.485 0.002 0.011 0.003
N 0.284 -0.010 -0.175 -0.079 0.107 -0.032
C -0.044 -1.325 -0.463 -4.116 4.276 -2.395
C -1.083 -1.725 -1.212 -0.064 0.140 -0.017
C -2.106 -0.779 -1.768 -0.015 -0.050 -0.026
O -1.534 0.373 -2.393 -0.019 0.001 0.018
H 2.905 2.991 1.717 0.000 -0.015 0.004
H 3.221 1.199 2.046 0.005 -0.007 0.005
H 0.695 2.449 0.830 -0.008 0.005 -0.003
H 1.603 -0.443 1.343 0.001 0.006 0.010
H -0.957 -1.014 2.059 -0.004 -0.006 0.000
H -0.381 0.666 -0.525 0.006 0.029 0.006
H 0.569 -1.964 -0.110 4.264 -4.476 2.463
H -1.180 -2.779 -1.426 0.003 -0.016 -0.002
H -2.760 -1.304 -2.467 0.001 0.017 0.004
H -2.735 -0.375 -0.973 0.004 -0.002 0.005
H -0.865 0.063 -3.006 0.018 -0.006 -0.019

## C=C(C)/C(COC)=N\O

Energy above the relaxed shape: 0.888 eV

20
positions, forces
C -1.756 0.656 1.043 0.557 0.382 2.706
C -1.115 -0.231 0.288 0.803 -1.163 -0.960
C -1.727 -0.852 -0.967 -1.503 1.496 0.946
C 0.320 -0.629 0.459 -0.569 0.909 1.962
C 1.142 -0.699 -0.721 3.706 -0.959 -0.303
O 1.108 0.418 -1.504 0.025 2.200 -1.094
C 1.700 1.639 -0.920 -1.868 -2.457 -1.631
N 1.015 -0.780 1.537 -2.182 -0.044 0.615
O 0.106 -0.716 2.695 1.700 -0.231 -0.523
H -2.817 0.870 0.858 0.595 0.147 0.035
H -1.258 1.019 2.052 -1.221 -0.558 -2.464
H -1.197 -0.514 -1.850 -0.222 0.328 -0.201
H -1.703 -1.922 -0.996 0.032 -0.647 0.360
H -2.807 -0.509 -0.925 1.204 -0.521 -0.677
H 0.886 -1.512 -1.363 -0.453 -0.675 -0.429
H 2.237 -0.933 -0.390 -1.641 0.327 -0.315
H 1.625 2.349 -1.706 0.001 0.681 -0.401
H 2.683 1.396 -0.698 1.952 -0.077 0.717
H 1.103 1.876 -0.093 -0.479 0.765 1.342
H 0.774 -0.974 3.341 -0.436 0.095 0.316

## CC(=O)N[C@@H](O)CC(=O)CS(C)(=O)=O

Energy above the relaxed shape: 10.916 eV

27
positions, forces
C 3.203 -1.103 -0.414 -2.445 1.448 4.999
C 2.567 0.125 -1.041 -14.114 -18.219 12.092
O 3.052 0.913 -1.505 12.818 18.840 -11.531
N 1.125 0.218 -0.844 1.028 -2.370 1.443
C 0.526 1.461 -1.399 -10.885 -23.703 -10.022
O 0.617 1.377 -2.789 4.384 1.126 -1.730
C -1.034 1.009 -1.278 5.953 1.519 8.567
C -1.510 1.082 0.241 3.936 4.784 -0.034
O -0.830 1.942 0.920 -3.264 -3.418 -1.140
C -2.679 0.219 0.709 13.037 3.259 9.157
S -1.807 -1.229 1.182 -7.924 -3.668 8.740
C -0.938 -0.763 2.679 -0.393 1.807 0.981
O -0.911 -1.871 0.400 5.135 -1.411 -5.515
O -2.904 -2.217 1.605 2.377 3.460 -0.963
H 2.549 -1.900 -0.018 -0.315 0.731 -0.291
H 3.776 -1.560 -1.046 3.606 -2.355 -3.869
H 3.836 -0.824 0.487 -0.698 0.081 -1.209
H 0.568 -0.691 -0.524 1.489 3.021 -1.149
H 0.825 2.119 -1.034 7.670 18.418 9.938
H 1.671 1.373 -3.000 -3.791 0.174 0.662
H -1.323 0.140 -1.538 -0.930 -6.046 -3.076
H -1.520 1.716 -1.625 -4.965 6.426 -4.013
H -3.109 0.025 0.008 -9.476 -4.102 -13.966
H -3.150 0.610 1.476 -2.317 1.525 3.720
H -1.630 -0.345 3.472 0.310 -0.485 -1.177
H -0.245 0.104 2.445 -0.315 -1.479 0.279
H -0.525 -1.684 3.145 0.093 0.639 -0.896

## C/N=C(/CB(O)O)CC(=O)O

Energy above the relaxed shape: 0.467 eV

21
positions, forces
C -0.609 0.306 2.367 0.240 -0.369 -1.104
N 0.293 -0.145 1.243 2.486 2.299 9.554
C -0.088 -0.391 0.162 -2.733 -1.652 -7.401
C 0.874 -0.834 -0.908 0.034 -0.109 -0.368
B 2.436 -0.655 -0.633 -0.057 -0.029 -0.073
O 2.929 -0.327 0.575 0.005 0.036 0.092
O 3.338 -0.860 -1.641 -0.003 0.010 0.024
C -1.544 -0.296 -0.275 -0.302 -0.013 -0.378
C -1.740 0.983 -1.047 0.000 -0.154 -0.006
O -1.592 1.108 -2.233 -0.001 0.036 -0.013
O -2.063 2.010 -0.236 -0.010 0.069 0.025
H -1.299 -0.499 2.627 0.042 0.022 -0.029
H -0.045 0.565 3.259 0.281 -0.103 -0.248
H -1.187 1.175 2.054 0.005 -0.019 0.020
H 0.682 -1.899 -1.092 0.002 0.004 -0.012
H 0.589 -0.345 -1.846 0.022 -0.012 -0.028
H 2.176 -0.202 1.181 0.013 -0.029 -0.088
H 2.926 -1.071 -2.478 -0.003 0.001 0.019
H -2.218 -0.319 0.576 0.017 -0.007 0.006
H -1.764 -1.120 -0.950 -0.035 0.026 0.007
H -2.123 2.794 -0.797 -0.001 -0.008 0.002

## C#C[C@@H]1C[C@@H]1/C=C\C

Energy above the relaxed shape: 0.617 eV

18
positions, forces
C 0.823 -2.562 2.077 0.554 -0.743 -0.070
C 0.703 -1.356 1.981 0.059 -3.393 0.056
C 0.459 -0.015 1.834 -1.166 1.784 -1.761
C -0.830 0.533 1.208 -0.480 -1.231 0.526
C 0.401 0.631 0.445 0.929 -0.137 -0.038
C 0.698 -0.184 -0.723 -0.067 -2.422 -1.477
C 0.108 -0.137 -1.935 -0.959 4.144 2.512
C -0.856 1.049 -2.261 -0.818 -3.246 0.886
H 1.075 -3.635 2.116 -0.425 1.421 0.016
H 0.860 0.574 2.579 0.735 1.300 1.367
H -1.556 -0.215 0.899 0.080 0.270 0.106
H -1.181 1.400 1.704 -0.527 0.622 0.163
H 0.858 1.579 0.370 0.357 1.079 0.271
H 1.369 -1.043 -0.584 -0.064 0.446 0.180
H 0.384 -0.743 -2.707 0.675 -1.700 -1.779
H -1.042 1.649 -1.388 -0.002 0.199 0.316
H -0.500 1.647 -3.040 0.506 0.822 -1.279
H -1.821 0.556 -2.550 0.610 0.787 0.006